**Computed deprotonation enthalpies of CC#CC1C=CC(NC(C)=O)C=C1 (isolated molecules, 298.15 K, machine-learned potential, ±0.6 kcal/mol)**

ion formed,atom,deprotonation enthalpy (kcal/mol)
CC#CC1C=CC([N-]C(C)=O)C=C1,N,355.2
[CH2-]C(=O)NC1C=CC(C#CC)C=C1,C,372.6